## Computed bond strengths (gas phase, 298.15 K, from a machine-learned potential, ±2 kJ/mol)

### Cc1cccc(C(=O)OCN(C)C)c1

bond: radicals formed; bond dissociation enthalpy (kJ/mol)
C-H: Cc1cc[c]c(C(=O)OCN(C)C)c1 + [H]; 477
C-H: Cc1[c]c(C(=O)OCN(C)C)ccc1 + [H]; 475
C-H: Cc1c[c]cc(C(=O)OCN(C)C)c1 + [H]; 472
C-H: Cc1[c]ccc(C(=O)OCN(C)C)c1 + [H]; 471
C-C: Cc1c[c]ccc1 + CN(C)CO[C]=O; 443
C-C: [CH3] + CN(C)COC(=O)c1c[c]ccc1; 433
C-O: Cc1cccc([C]=O)c1 + CN(C)C[O]; 419
C-H: Cc1cccc(C(=O)O[CH]N(C)C)c1 + [H]; 402
C-H: [CH2]N(C)COC(=O)c1cccc(C)c1 + [H]; 394
C-H: [CH2]c1cccc(C(=O)OCN(C)C)c1 + [H]; 377
C-O: Cc1cccc(C([O])=O)c1 + [CH2]N(C)C; 358
C-N: [CH2]OC(=O)c1cccc(C)c1 + C[N]C; 350
C-N: C[N]COC(=O)c1cccc(C)c1 + [CH3]; 343

### Cc1cccc(C(=O)OCN)c1

C-H: Cc1cc[c]c(C(=O)OCN)c1 + [H]; 476
C-H: Cc1[c]c(C(=O)OCN)ccc1 + [H]; 475
C-H: Cc1c[c]cc(C(=O)OCN)c1 + [H]; 472
C-H: Cc1[c]ccc(C(=O)OCN)c1 + [H]; 471
C-C: Cc1c[c]ccc1 + NCO[C]=O; 445
N-H: Cc1cccc(C(=O)OC[NH])c1 + [H]; 434
C-C: [CH3] + NCOC(=O)c1c[c]ccc1; 427
C-O: Cc1cccc([C]=O)c1 + NC[O]; 416
C-H: Cc1cccc(C(=O)O[CH]N)c1 + [H]; 405
C-N: [CH2]OC(=O)c1cccc(C)c1 + [NH2]; 378
C-H: [CH2]c1cccc(C(=O)OCN)c1 + [H]; 370
C-O: Cc1cccc(C([O])=O)c1 + [CH2]N; 364

### Cc1cccc(C(=O)OCO)c1

C-H: Cc1cc[c]c(C(=O)OCO)c1 + [H]; 478
C-H: Cc1[c]c(C(=O)OCO)ccc1 + [H]; 476
C-H: Cc1c[c]cc(C(=O)OCO)c1 + [H]; 472
C-H: Cc1[c]ccc(C(=O)OCO)c1 + [H]; 471
C-C: Cc1c[c]ccc1 + O=[C]OCO; 455
O-H: Cc1cccc(C(=O)OC[O])c1 + [H]; 450
C-C: [CH3] + O=C(OCO)c1c[c]ccc1; 434
C-O: [CH2]OC(=O)c1cccc(C)c1 + [OH]; 420
C-O: Cc1cccc([C]=O)c1 + [O]CO; 416
C-H: Cc1cccc(C(=O)O[CH]O)c1 + [H]; 409
C-O: Cc1cccc(C([O])=O)c1 + [CH2]O; 389
C-H: [CH2]c1cccc(C(=O)OCO)c1 + [H]; 377

### Cc1cccc(C(=O)OCc2ccccc2)c1

C-H: Cc1cc[c]c(C(=O)OCc2ccccc2)c1 + [H]; 477
C-H: Cc1[c]c(C(=O)OCc2ccccc2)ccc1 + [H]; 475
C-H: Cc1cccc(C(=O)OCc2cc[c]cc2)c1 + [H]; 472
C-H: Cc1cccc(C(=O)OCc2[c]cccc2)c1 + [H]; 472
C-H: Cc1c[c]cc(C(=O)OCc2ccccc2)c1 + [H]; 472
C-H: Cc1cccc(C(=O)OCc2c[c]ccc2)c1 + [H]; 471
C-H: Cc1[c]ccc(C(=O)OCc2ccccc2)c1 + [H]; 471
C-C: Cc1c[c]ccc1 + O=[C]OCc1ccccc1; 449
C-C: [CH3] + O=C(OCc1ccccc1)c1c[c]ccc1; 433
C-C: [CH2]OC(=O)c1cccc(C)c1 + [c]1ccccc1; 425
C-O: Cc1cccc([C]=O)c1 + [O]Cc1ccccc1; 419
C-H: [CH2]c1cccc(C(=O)OCc2ccccc2)c1 + [H]; 376
C-H: Cc1cccc(C(=O)O[CH]c2ccccc2)c1 + [H]; 359
C-O: Cc1cccc(C([O])=O)c1 + [CH2]c1ccccc1; 319